## Deprotonation enthalpies (computed, isolated molecules, 298.15 K, from a machine-learned potential, ±2 kJ/mol)

### 3-acetylpyridine (CC(=O)c1cccnc1)

| ion formed | atom | deprotonation enthalpy (kJ/mol) |
| --- | --- | --- |
| [CH2-]C(=O)c1cccnc1 | C | 1497.9 |

### O=C(O)CCC(O)Br

| ion formed | atom | deprotonation enthalpy (kJ/mol) |
| --- | --- | --- |
| O=C(O)[CH-]CC(O)Br | C | 1449.1 |